Enthalpies of isomers of C12H21FN6O2, calculated (isolated molecules, 298.15 K, ±0.3 kcal/mol):

isomer: relative enthalpy (kcal/mol)
- CCN(C(C)=O)[C@H](O)[C@](F)([C@H]1CCCNC1)n1cnnn1: 0.0
- CCN(C(C)=O)[C@H](O)[C@](F)([C@@H]1CCCNC1)n1cnnn1: 0.2
- CCN(C(C)=O)[C@H](O)[C@@](F)([C@@H]1CCCNC1)n1cnnn1: 0.4
- CCN(C(C)=O)[C@H](O)[C@@](F)([C@H]1CCCNC1)n1cnnn1: 4.2